Calculated bond dissociation enthalpy by substituent (isolated molecules, 298.15 K, machine-learned potential, ±0.5 kcal/mol)

substituent: molecule | product | bond dissociation enthalpy (kcal/mol)
amino: Nc1ccccc1O | Nc1ccc[c]c1O + [H] | 113.0
methylthio: CSc1ccccc1O | CSc1ccc[c]c1O + [H] | 114.5
methyl: Cc1ccccc1O | Cc1ccc[c]c1O + [H] | 113.1
methylsulfonyl: CS(=O)(=O)c1ccccc1O | CS(=O)(=O)c1ccc[c]c1O + [H] | 115.2
aminomethyl: NCc1ccccc1O | NCc1ccc[c]c1O + [H] | 114.6
cyclopropyl: Oc1ccccc1C1CC1 | Oc1[c]cccc1C1CC1 + [H] | 114.7
vinyl: C=Cc1ccccc1O | C=Cc1ccc[c]c1O + [H] | 113.2
mercapto: Oc1ccccc1S | Oc1[c]cccc1S + [H] | 114.7
methoxycarbonyl: COC(=O)c1ccccc1O | COC(=O)c1ccc[c]c1O + [H] | 115.2
tert-butyl: CC(C)(C)c1ccccc1O | CC(C)(C)c1ccc[c]c1O + [H] | 112.7
ethyl: CCc1ccccc1O | CCc1ccc[c]c1O + [H] | 113.0
isopropyl: CC(C)c1ccccc1O | CC(C)c1ccc[c]c1O + [H] | 112.4
nitro: O=[N+]([O-])c1ccccc1O | O=[N+]([O-])c1ccc[c]c1O + [H] | 115.5
cyano: N#Cc1ccccc1O | N#Cc1ccc[c]c1O + [H] | 115.5
carbamoyl: NC(=O)c1ccccc1O | NC(=O)c1ccc[c]c1O + [H] | 115.1
benzyl: Oc1ccccc1Cc1ccccc1 | Oc1[c]cccc1Cc1ccccc1 + [H] | 114.1
chloro: Oc1ccccc1Cl | Oc1[c]cccc1Cl + [H] | 114.9
trifluoromethyl: Oc1ccccc1C(F)(F)F | Oc1[c]cccc1C(F)(F)F + [H] | 114.1
hydroxymethyl: OCc1ccccc1O | OCc1ccc[c]c1O + [H] | 114.7
acetyl: CC(=O)c1ccccc1O | CC(=O)c1ccc[c]c1O + [H] | 115.1

bromo: Sc1csc(Br)n1 | Sc1[c]sc(Br)n1 + [H] | 119.2
hydroxymethyl: OCc1nc(S)cs1 | OCc1nc(S)[c]s1 + [H] | 119.6
methoxycarbonyl: COC(=O)c1nc(S)cs1 | COC(=O)c1nc(S)[c]s1 + [H] | 119.2
fluoro: Fc1nc(S)cs1 | Fc1nc(S)[c]s1 + [H] | 119.6
amino: Nc1nc(S)cs1 | Nc1nc(S)[c]s1 + [H] | 115.8
cyano: N#Cc1nc(S)cs1 | N#Cc1nc(S)[c]s1 + [H] | 119.7
aminomethyl: NCc1nc(S)cs1 | NCc1nc(S)[c]s1 + [H] | 118.9
ethynyl: C#Cc1nc(S)cs1 | C#Cc1nc(S)[c]s1 + [H] | 119.1
methylthio: CSc1nc(S)cs1 | CSc1nc(S)[c]s1 + [H] | 119.4
ethyl: CCc1nc(S)cs1 | CCc1nc(S)[c]s1 + [H] | 119.3
benzyl: Sc1csc(Cc2ccccc2)n1 | Sc1[c]sc(Cc2ccccc2)n1 + [H] | 119.1
carbamoyl: NC(=O)c1nc(S)cs1 | NC(=O)c1nc(S)[c]s1 + [H] | 119.4
acetoxy: CC(=O)Oc1nc(S)cs1 | CC(=O)Oc1nc(S)[c]s1 + [H] | 119.2
chloro: Sc1csc(Cl)n1 | Sc1[c]sc(Cl)n1 + [H] | 119.3
nitro: O=[N+]([O-])c1nc(S)cs1 | O=[N+]([O-])c1nc(S)[c]s1 + [H] | 119.2
carboxy: O=C(O)c1nc(S)cs1 | O=C(O)c1nc(S)[c]s1 + [H] | 119.6
methylsulfonyl: CS(=O)(=O)c1nc(S)cs1 | CS(=O)(=O)c1nc(S)[c]s1 + [H] | 119.4
vinyl: C=Cc1nc(S)cs1 | C=Cc1nc(S)[c]s1 + [H] | 119.2
phenyl: Sc1csc(-c2ccccc2)n1 | Sc1[c]sc(-c2ccccc2)n1 + [H] | 119.3
H: Sc1cscn1 | Sc1[c]scn1 + [H] | 119.6

methoxycarbonyl: COC(=O)CSCCc1ccccc1 | COC(=O)[CH]SCCc1ccccc1 + [H] | 85.4
amino: NCSCCc1ccccc1 | N[CH]SCCc1ccccc1 + [H] | 88.9
methoxy: COCSCCc1ccccc1 | CO[CH]SCCc1ccccc1 + [H] | 93.0
ethynyl: C#CCSCCc1ccccc1 | C#C[CH]SCCc1ccccc1 + [H] | 82.6
trifluoromethyl: FC(F)(F)CSCCc1ccccc1 | FC(F)(F)[CH]SCCc1ccccc1 + [H] | 94.6
nitro: O=[N+]([O-])CSCCc1ccccc1 | O=[N+]([O-])[CH]SCCc1ccccc1 + [H] | 90.3
4-pyridyl: c1ccc(CCSCc2ccncc2)cc1 | [CH](SCCc1ccccc1)c1ccncc1 + [H] | 84.6
formyl: O=CCSCCc1ccccc1 | O=C[CH]SCCc1ccccc1 + [H] | 83.2
acetyl: CC(=O)CSCCc1ccccc1 | CC(=O)[CH]SCCc1ccccc1 + [H] | 85.5
dimethylamino: CN(C)CSCCc1ccccc1 | CN(C)[CH]SCCc1ccccc1 + [H] | 89.2
4-cyanophenyl: N#Cc1ccc(CSCCc2ccccc2)cc1 | N#Cc1ccc([CH]SCCc2ccccc2)cc1 + [H] | 82.6
methylthio: CSCSCCc1ccccc1 | CS[CH]SCCc1ccccc1 + [H] | 90.5
H: CSCCc1ccccc1 | [CH2]SCCc1ccccc1 + [H] | 93.6
hydroxymethyl: OCCSCCc1ccccc1 | OC[CH]SCCc1ccccc1 + [H] | 94.3
isopropyl: CC(C)CSCCc1ccccc1 | CC(C)[CH]SCCc1ccccc1 + [H] | 93.1
aminomethyl: NCCSCCc1ccccc1 | NC[CH]SCCc1ccccc1 + [H] | 93.1
acetoxy: CC(=O)OCSCCc1ccccc1 | CC(=O)O[CH]SCCc1ccccc1 + [H] | 94.1
fluoro: FCSCCc1ccccc1 | F[CH]SCCc1ccccc1 + [H] | 96.2
cyano: N#CCSCCc1ccccc1 | N#C[CH]SCCc1ccccc1 + [H] | 84.6
carboxy: O=C(O)CSCCc1ccccc1 | O=C(O)[CH]SCCc1ccccc1 + [H] | 85.1